Bonds broken and formed, calculated (gas phase, 298.15 K, bond dissociation enthalpies in kJ/mol, ±2 kJ/mol):

Nc1cc(CO)n[nH]1 + ammonia, N → hydroxylamine, NO + Cc1cc(N)[nH]n1: ΔH 150 kJ/mol
  broken: O-C in Nc1cc(CO)n[nH]1 351, N-H in ammonia, N 449
  formed: O-N in hydroxylamine, NO 266, C-H in Cc1cc(N)[nH]n1 384

CC(=O)C(C)CCO + chloromethane, CCl → COCCC(C)C(C)=O + hydrogen chloride, Cl: ΔH 10 kJ/mol
  broken: O-H in CC(=O)C(C)CCO 442, C-Cl in chloromethane, CCl 350
  formed: O-C in COCCC(C)C(C)=O 351, H-Cl in hydrogen chloride, Cl 431